**Bond dissociation enthalpy by substituent, calculated (isolated molecules, 298.15 K, from a machine-learned potential, ±0.5 kcal/mol)**

| substituent | molecule | product | bond dissociation enthalpy (kcal/mol) |
| --- | --- | --- | --- |
| methylthio | CSc1ccccc1Br | CSc1ccc[c]c1Br + [H] | 113.4 |
| isopropyl | CC(C)c1ccccc1Br | CC(C)c1ccc[c]c1Br + [H] | 113.5 |
| ethyl | CCc1ccccc1Br | CCc1ccc[c]c1Br + [H] | 113.6 |
| bromo | Brc1ccccc1Br | Brc1[c]cccc1Br + [H] | 113.6 |
| carbamoyl | NC(=O)c1ccccc1Br | NC(=O)c1ccc[c]c1Br + [H] | 113.7 |
| phenyl | Brc1ccccc1-c1ccccc1 | Brc1[c]cccc1-c1ccccc1 + [H] | 113.7 |
| carboxy | O=C(O)c1ccccc1Br | O=C(O)c1ccc[c]c1Br + [H] | 114.0 |
| ethynyl | C#Cc1ccccc1Br | C#Cc1ccc[c]c1Br + [H] | 114.0 |